**Geometry (calculated, isolated molecules, Å, at the energy minimum)**

24
C9H14O
H 0.393 -1.437 0.750
H -3.056 -0.921 3.524
H 3.892 0.126 -1.726
C 0.047 1.216 -0.883
C 2.865 -0.055 -2.027
C -1.262 -0.052 0.663
H 0.850 1.931 -1.064
C -2.859 -0.653 2.496
H -3.709 -0.577 1.830
H -0.828 -1.898 -0.437
C 2.001 -0.312 -0.819
C 0.502 -0.261 -1.050
H -1.124 2.140 0.729
C -0.299 -1.053 -0.001
H 0.326 1.275 1.256
O 2.482 -0.511 0.275
H 0.304 -0.599 -2.068
C -1.621 -0.423 2.062
H -2.178 0.021 0.068
H -0.752 1.432 -1.594
H 2.483 0.786 -2.606
H 2.827 -0.933 -2.674
H -0.787 -0.510 2.754
C -0.499 1.269 0.540

Structure: C=C[C@H]1CC[C@@H](C(C)=O)C1

46
C17H24ClN3S
C -3.001 2.309 -4.197
H 1.594 1.176 0.982
C -1.868 -1.179 -3.649
C 0.830 2.167 -1.286
C 0.769 -0.790 0.641
H 0.834 3.573 -2.768
H 1.523 -1.036 -0.111
H 1.794 2.527 -0.946
H -0.049 -0.572 -2.578
C 0.137 -0.993 3.060
H -1.684 -2.165 -4.064
N 0.485 2.655 -2.554
H 2.750 -2.863 3.735
C 0.129 1.300 -0.550
C 2.563 -1.178 2.405
S -1.937 3.488 -3.525
H -0.130 -1.176 5.193
C 0.623 0.734 0.744
H -0.472 0.757 3.887
C 1.121 -1.444 1.976
H 3.855 -1.548 4.105
H -0.184 -1.195 0.282
C 0.533 -1.568 4.418
H -0.838 0.953 -0.900
C -0.336 1.066 1.883
C -0.597 -0.329 -3.487
H 3.247 -1.602 1.665
H -2.640 -0.509 -5.544
H 0.066 -0.506 -4.339
C -0.715 2.305 -3.168
H -3.879 -0.584 -4.287
H 1.001 -2.528 1.869
H 0.392 -2.652 4.392
H -0.395 2.147 2.012
H -1.340 0.707 1.603
H -0.861 -1.380 2.794
H 2.024 -0.302 4.902
H 2.748 -0.103 2.444
C -2.450 1.069 -4.101
Cl -2.586 -1.470 -2.023
N 0.131 0.465 3.128
C -1.151 1.064 -3.526
H -3.942 2.614 -4.622
C -2.841 -0.330 -4.484
N 1.911 -1.304 4.808
C 2.838 -1.774 3.782

Structure: Cl[C@H]1Cc2csc(N/C=C/[C@H]3CN[C@@H]4CNCC[C@@H]4C3)c2C1

46
C17H24ClN3S
H 3.752 1.349 -1.589
H 3.894 1.908 1.399
H 4.265 0.207 -0.347
C 0.445 -0.592 1.070
C 3.929 2.219 0.344
H -1.930 -1.335 -3.793
C 1.191 1.778 -0.501
H -1.179 -3.063 -1.839
C 3.590 1.040 -0.555
C -0.561 -2.447 2.455
C 2.139 0.580 -0.388
H 0.169 -1.219 0.220
H 2.544 -1.088 0.911
C -3.281 -0.442 -2.294
H -0.170 1.302 1.867
H -2.718 0.488 -2.416
Cl -3.535 -2.960 -3.302
N -1.415 -2.966 1.457
C 0.237 -1.381 2.325
H 2.212 0.401 1.777
C 1.913 -0.196 0.909
H 4.941 2.565 0.137
H 0.815 -1.100 3.197
S -3.602 -1.301 1.642
C -2.304 -2.101 0.787
C -1.501 -2.029 -1.743
H 1.893 -0.097 -1.212
C -4.134 -0.482 0.226
C 1.634 2.926 0.409
N -0.184 1.331 -0.286
C -0.411 0.670 0.999
C -2.319 -1.734 -0.522
C -3.355 -0.811 -0.839
H -1.861 -3.821 1.749
H 3.266 4.131 0.588
C -2.446 -1.593 -2.874
N 2.999 3.308 0.065
H 0.977 3.782 0.246
H -4.987 0.175 0.270
H -0.816 2.115 -0.382
H -4.242 -0.337 -2.790
H 1.542 2.632 1.464
H -0.619 -1.380 -1.765
H 1.254 2.156 -1.525
H -1.468 0.417 1.066
H -0.563 -3.007 3.382

Structure: Cl[C@H]1Cc2csc(N/C=C\[C@H]3CN[C@H]4CNCC[C@H]4C3)c2C1

15
C5H8S2
S -1.481 0.086 -0.107
H 0.589 -1.819 -3.895
H 1.276 1.416 3.021
H 0.154 0.083 3.350
H 0.164 -1.655 -0.171
C -0.549 0.787 -1.495
C 0.509 0.777 2.591
S 1.266 -0.109 1.221
H 0.310 1.325 -1.095
H -0.666 -1.532 1.387
C -0.189 -0.962 0.591
C -0.114 -0.220 -2.451
C 0.264 -1.075 -3.211
H -1.219 1.506 -1.965
H -0.313 1.392 2.230

Structure: C#CCSCSC

19
C9H7BrF2
C -1.433 0.119 -0.449
C 0.756 0.738 1.146
C -0.246 -0.608 -0.556
H 2.050 -2.109 -0.157
F -3.525 0.796 -1.278
C 0.874 -0.311 0.228
C -0.413 1.472 1.262
C -1.507 1.165 0.464
H 3.471 0.513 0.554
H -2.424 1.728 0.542
H 4.228 -1.143 0.247
C 3.339 -0.535 0.323
H -2.380 -0.441 -2.326
F -3.267 -1.310 -0.777
Br -0.144 -2.016 -1.821
H 1.597 0.958 1.788
H -0.478 2.275 1.981
C -2.630 -0.223 -1.290
C 2.131 -1.066 0.117

Structure: C=Cc1cccc(C(F)F)c1Br

34
C10H16BF3O4
C -1.398 -2.361 0.845
C -2.032 2.162 2.605
C 0.114 0.997 -0.290
H 1.391 -0.427 0.809
C 2.757 -1.784 -1.361
B -1.055 0.915 0.775
O -1.104 2.008 1.647
H 1.265 2.313 1.065
O -1.397 -3.498 0.012
C 1.199 2.079 0.006
H -1.715 -1.069 -0.823
C 1.370 -1.254 -1.111
C -0.416 1.195 -1.714
H -1.895 -2.639 1.772
H 3.350 -1.766 -0.448
H -1.018 0.361 -2.064
H 1.107 3.007 -0.557
H 3.215 1.068 0.161
H -0.380 -2.043 1.095
H -0.875 -3.274 -0.765
H -3.187 -1.427 0.097
H 0.408 1.321 -2.419
F -3.266 2.229 2.114
F -2.001 1.182 3.506
H 2.561 1.209 -1.479
H 2.700 -2.792 -1.761
C 2.301 1.096 -0.428
O 0.391 -1.787 -1.598
C -2.125 -1.211 0.173
O -1.996 -0.024 0.951
H 3.258 -1.139 -2.084
H -1.022 2.101 -1.756
C 1.284 -0.049 -0.214
F -1.789 3.302 3.242

Structure: CC(=O)[C@H]1CC[C@]1(C)B(OCCO)OC(F)(F)F